Heats of reaction (computed, gas phase, 298.15 K, ±0.6 kcal/mol)

| reaction | type | heat of reaction (kcal/mol) |
| --- | --- | --- |
| CC(=O)SCP(C)C + OO (hydrogen peroxide) ⇌ CC(=O)S(=O)CP(C)C + O (water) | oxidation of the sulfur atom with hydrogen peroxide | -41.9 |
| CC(=O)SCP(C)C + ClCl (chlorine) ⇌ CC(=O)SCP(C)CCl + Cl (hydrogen chloride) | chlorination of a saturated carbon | -25.6 |
| CC(=O)SCS + ClCl (chlorine) ⇌ CC(=O)SC(S)Cl + Cl (hydrogen chloride) | chlorination of a saturated carbon | -23.5 |
| CC(=O)SCS + OO (hydrogen peroxide) ⇌ CC(=O)S(=O)CS + O (water) | oxidation of the sulfur atom with hydrogen peroxide | -43.1 |
| CC(=O)SC[N+](=O)[O-] + ClCl (chlorine) ⇌ O=C(CCl)SC[N+](=O)[O-] + Cl (hydrogen chloride) | chlorination of a saturated carbon | -23.6 |
| CC(=O)SC[SiH3] + ClCl (chlorine) ⇌ CC(=O)SC([SiH3])Cl + Cl (hydrogen chloride) | chlorination of a saturated carbon | -25.2 |
| CC(=O)SC[SiH3] + ClCl (chlorine) ⇌ O=C(CCl)SC[SiH3] + Cl (hydrogen chloride) | chlorination of a saturated carbon | -22.8 |
| CC(=O)SC[Si](C)(C)C + ClCl (chlorine) ⇌ CC(=O)SC(Cl)[Si](C)(C)C + Cl (hydrogen chloride) | chlorination of a saturated carbon | -26.6 |
| CC(=O)SC[Si](C)(C)C + OO (hydrogen peroxide) ⇌ CC(=O)S(=O)C[Si](C)(C)C + O (water) | oxidation of the sulfur atom with hydrogen peroxide | -42.7 |
| CC(=O)SCc1ccc(C#N)cc1 + ClCl (chlorine) ⇌ CC(=O)SC(Cl)c1ccc(C#N)cc1 + Cl (hydrogen chloride) | chlorination of a saturated carbon | -24.6 |
| CC(=O)SCc1ccc(C#N)cc1 + C (methane) ⇌ CC (ethane) + N#Cc1ccc(CSC=O)cc1 | exchange of groups with methane | 10.4 |
| CC(=O)SCc1ccc(Cl)cc1 + ClCl (chlorine) ⇌ CC(=O)SC(Cl)c1ccc(Cl)cc1 + Cl (hydrogen chloride) | chlorination of a saturated carbon | -25.2 |
| CC(=O)SCc1ccc(Cl)cc1 + C (methane) ⇌ CSC(C)=O + Cc1ccc(Cl)cc1 | exchange of groups with methane | 3.3 |
| CC(=O)SCc1ccc([N+](=O)[O-])cc1 + C (methane) ⇌ CSC(C)=O + Cc1ccc([N+](=O)[O-])cc1 | exchange of groups with methane | 2.9 |
| CC(=O)SCc1ccc([N+](=O)[O-])cc1 + 3 [H][H] (hydrogen) ⇌ CC(=O)SCc1ccc(N)cc1 + 2 O (water) | reduction of the nitro group with hydrogen | -109.1 |